# Computed bonds broken and formed (gas phase, 298.15 K, bond dissociation enthalpies in kcal/mol, ±0.6 kcal/mol)

CC(=O)OC1CN(C#N)CCO1 + OO (hydrogen peroxide) -> CC(=O)OC1CN(O)CCO1 + N#CO: ΔH -18.3 kcal/mol
  broken: N-C in CC(=O)OC1CN(C#N)CCO1 110.5, O-O in OO (hydrogen peroxide) 50.1
  formed: N-O in CC(=O)OC1CN(O)CCO1 61.3, C-O in N#CO 117.6

CC(=O)OC1CN(C(C)C)CCO1 + OO (hydrogen peroxide) -> CC(C)O (2-propanol) + CC(=O)OC1CN(O)CCO1: ΔH -27.3 kcal/mol
  broken: C-N in CC(=O)OC1CN(C(C)C)CCO1 79.3, O-O in OO (hydrogen peroxide) 50.1
  formed: C-O in CC(C)O (2-propanol) 95.4, N-O in CC(=O)OC1CN(O)CCO1 61.3

CC(=O)OC1CN(C(N)=O)CCO1 + Br (hydrogen bromide) -> CC(=O)Br + NC(=O)N1CCOC(O)C1: ΔH 9.7 kcal/mol
  broken: C-O in CC(=O)OC1CN(C(N)=O)CCO1 98.3, Br-H in Br (hydrogen bromide) 87.2
  formed: C-Br in CC(=O)Br 69.3, O-H in NC(=O)N1CCOC(O)C1 106.5

CC(=O)OC1CN(C)CCO1 + ClCl (chlorine) -> Cl (hydrogen chloride) + CC(=O)OC1(Cl)CN(C)CCO1: ΔH -27.4 kcal/mol
  broken: H-C in CC(=O)OC1CN(C)CCO1 97.8, Cl-Cl in ClCl (chlorine) 57.8
  formed: H-Cl in Cl (hydrogen chloride) 103.0, C-Cl in CC(=O)OC1(Cl)CN(C)CCO1 80.0

CC(=O)OC1CN(C=O)CCO1 + Br (hydrogen bromide) -> CC(=O)OBr + O=CN1CCOCC1: ΔH 39.2 kcal/mol
  broken: O-C in CC(=O)OC1CN(C=O)CCO1 91.8, Br-H in Br (hydrogen bromide) 87.2
  formed: O-Br in CC(=O)OBr 42.5, C-H in O=CN1CCOCC1 97.3

CC(=O)OC1CN(N)CCO1 + ClCl (chlorine) -> CC(=O)OC1OCCN(N)C1Cl + Cl (hydrogen chloride): ΔH -30.3 kcal/mol
  broken: C-H in CC(=O)OC1CN(N)CCO1 91.8, Cl-Cl in ClCl (chlorine) 57.8
  formed: C-Cl in CC(=O)OC1OCCN(N)C1Cl 76.9, H-Cl in Cl (hydrogen chloride) 103.0

CC(=O)OC1CN(S(C)(=O)=O)CCO1 + S (hydrogen sulfide) -> CC(=O)OS + CS(=O)(=O)N1CCOCC1: ΔH 22.4 kcal/mol
  broken: O-C in CC(=O)OC1CN(S(C)(=O)=O)CCO1 90.4, S-H in S (hydrogen sulfide) 90.9
  formed: O-S in CC(=O)OS 61.0, C-H in CS(=O)(=O)N1CCOCC1 97.9